Bond strengths of Cc1ccc(CCOC=O)cc1, calculated (gas phase, 298.15 K, machine-learned potential, ±0.5 kcal/mol)

bond: radicals formed; bond dissociation enthalpy (kcal/mol)
C-H: Cc1[c]cc(CCOC=O)cc1 + hydrogen atom ([H]); 112.5
C-H: Cc1c[c]c(CCOC=O)cc1 + hydrogen atom ([H]); 112.4
C-C: Cc1cc[c]cc1 + [CH2]COC=O; 104.2
C-C: methyl radical ([CH3]) + O=COCCc1cc[c]cc1; 103.4
C-O: Cc1ccc(CC[O])cc1 + formyl radical ([CH]=O); 100.1
C-H: Cc1ccc(CCO[C]=O)cc1 + hydrogen atom ([H]); 98.9
C-H: Cc1ccc(C[CH]OC=O)cc1 + hydrogen atom ([H]); 98.9
C-O: [CH2]Cc1ccc(C)cc1 + [O]C=O; 92.9
C-H: [CH2]c1ccc(CCOC=O)cc1 + hydrogen atom ([H]); 89.5
C-H: Cc1ccc([CH]COC=O)cc1 + hydrogen atom ([H]); 89.3
C-C: [CH2]c1ccc(C)cc1 + [CH2]OC=O; 77.9